Computed electron affinities of radicals (gas phase, 298.15 K, ±0.02 eV)

| radical | anion | electron affinity (eV) |
| --- | --- | --- |
| COC[N]S(=O)(=O)CCl | COC[N-]S(=O)(=O)CCl | 3.602 |
| COCNS(=O)(=O)[CH]Cl | COCNS(=O)(=O)[CH-]Cl | 2.414 |
| COC[N]S(=O)(=O)CN | COC[N-]S(=O)(=O)CN | 3.378 |
| COCNS(=O)(=O)[CH]N | COCNS(=O)(=O)[CH-]N | 1.577 |
| COC[N]S(=O)(=O)CN(C)C | COC[N-]S(=O)(=O)CN(C)C | 3.193 |
| COCNS(=O)(=O)[CH]N(C)C | COCNS(=O)(=O)[CH-]N(C)C | 1.632 |
| COC[N]S(=O)(=O)COC | COC[N-]S(=O)(=O)COC | 3.362 |
| CO[CH]S(=O)(=O)NCOC | CO[CH-]S(=O)(=O)NCOC | 1.855 |
| COC[N]S(=O)(=O)COC(C)=O | COC[N-]S(=O)(=O)COC(C)=O | 3.556 |
| COCNS(=O)(=O)[CH]OC(C)=O | COCNS(=O)(=O)[CH-]OC(C)=O | 2.264 |
| [CH2]C(=O)OCS(=O)(=O)NCOC | [CH2-]C(=O)OCS(=O)(=O)NCOC | 2.541 |
| COC[N]S(=O)(=O)C[N+](=O)[O-] | COC[N-]S(=O)(=O)C[N+](=O)[O-] | 3.946 |
| CO[CH]S(=O)(=O)NCC(F)(F)F | CO[CH-]S(=O)(=O)NCC(F)(F)F | 2.072 |
| COCS(=O)(=O)[N]CC(F)(F)F | COCS(=O)(=O)[N-]CC(F)(F)F | 3.599 |